Geometry and vibrations (computed, isolated molecules, Å, at the energy minimum)

C=C[C@@H]1N[C@@H]2S[C@@H](B(O)O)[C@H](NC(C)=O)C[C@@H]2[C@@H]1Br, C11H18BBrN2O3S

Vibrational wavenumbers, cm⁻¹: 14, 39, 48, 57, 79, 84, 87, 92, 99, 153, 171, 182, 202, 207, 239, 262, 280, 289, 330, 372, 423, 438, 451, 480, 482, 495, 515, 544, 560, 597, 622, 638, 644, 648, 709, 718, 766, 790, 805, 833, 851, 897, 933, 940, 955, 977, 1008, 1012, 1016, 1033, 1055, 1063, 1065, 1082, 1106, 1127, 1135, 1142, 1147, 1178, 1195, 1199, 1215, 1238, 1250, 1265, 1278, 1300, 1313, 1328, 1332, 1348, 1365, 1366, 1380, 1396, 1404, 1415, 1443, 1458, 1480, 1482, 1492, 1496, 1562, 1694, 1712, 2971, 3002, 3030, 3046, 3049, 3059, 3067, 3101, 3122, 3146, 3148, 3154, 3164, 3250, 3458, 3587, 3634, 3856
Zero-point energy: 786.0 kJ/mol
Entropy at 298.15 K (vibrations below 60 cm^-1 counted as 60): 614.6 J/(mol K)
Rotational constants (GHz): 0.486, 0.159, 0.138

37
C=C[C@@H]1N[C@@H]2S[C@@H](B(O)O)[C@H](NC(C)=O)C[C@@H]2[C@@H]1Br
C 1.697 5.145 1.369
C 1.462 4.564 0.194
C 0.617 3.347 0.008
N 0.319 2.635 1.248
C -0.171 1.312 0.837
S 0.545 0.078 1.949
C -0.068 -1.464 1.155
B -1.306 -2.046 1.973
O -1.092 -2.270 3.300
O -2.522 -2.331 1.452
C -0.287 -1.293 -0.358
N -0.209 -2.586 -1.020
C -1.296 -3.263 -1.448
C -1.035 -4.543 -2.195
O -2.440 -2.868 -1.239
C 0.688 -0.302 -0.988
C 0.230 1.108 -0.655
C 1.162 2.280 -0.952
Br 3.037 1.899 -0.553
H 2.314 6.028 1.434
H 1.275 4.756 2.284
H 1.884 4.984 -0.711
H -0.341 3.658 -0.433
H 1.199 2.517 1.745
H -1.257 1.286 0.937
H 0.779 -2.146 1.285
H -1.878 -2.624 3.723
H -2.596 -2.341 0.483
H -1.304 -0.942 -0.545
H 0.701 -2.970 -1.209
H -1.509 -4.474 -3.171
H 0.024 -4.755 -2.321
H -1.507 -5.360 -1.653
H 0.701 -0.438 -2.071
H 1.695 -0.476 -0.609
H -0.669 1.307 -1.250
H 1.158 2.582 -1.995

C=C[C@@H]1N[C@@H]2S[C@@H](B(O)O)[C@H](NC(C)=O)C[C@@H]2[C@H]1Br, C11H18BBrN2O3S

Vibrational wavenumbers, cm⁻¹: 23, 39, 49, 61, 68, 74, 90, 97, 104, 147, 179, 199, 214, 230, 245, 258, 299, 325, 336, 354, 376, 392, 438, 448, 463, 492, 518, 542, 557, 589, 606, 643, 656, 680, 692, 725, 781, 805, 821, 835, 861, 890, 930, 943, 950, 966, 1010, 1016, 1043, 1053, 1063, 1069, 1076, 1098, 1111, 1116, 1134, 1139, 1154, 1177, 1188, 1198, 1224, 1229, 1238, 1286, 1293, 1303, 1313, 1327, 1337, 1354, 1359, 1367, 1376, 1391, 1409, 1417, 1439, 1471, 1473, 1479, 1488, 1495, 1560, 1697, 1718, 2983, 3017, 3032, 3042, 3044, 3059, 3060, 3092, 3100, 3145, 3147, 3152, 3160, 3242, 3576, 3578, 3636, 3765
Zero-point energy: 786.6 kJ/mol
Entropy at 298.15 K (vibrations below 60 cm^-1 counted as 60): 615.2 J/(mol K)
Rotational constants (GHz): 0.425, 0.159, 0.127

37
C=C[C@@H]1N[C@@H]2S[C@@H](B(O)O)[C@H](NC(C)=O)C[C@@H]2[C@H]1Br
C 0.357 0.656 -5.737
C 0.384 1.089 -4.478
C -0.055 0.267 -3.314
N -0.995 1.006 -2.468
C -1.000 0.441 -1.130
S -0.948 1.776 0.106
C -0.972 0.648 1.539
B -2.436 0.021 1.787
O -2.627 -1.027 2.611
O -3.527 0.551 1.171
C 0.181 -0.406 1.486
N 1.050 -0.319 2.649
C 0.731 -0.869 3.839
C 1.726 -0.688 4.952
O -0.316 -1.486 4.014
C 1.057 -0.299 0.243
C 0.268 -0.440 -1.048
C 1.039 -0.012 -2.290
Br 2.307 -1.345 -2.882
H -0.001 -0.336 -5.979
H 0.697 1.276 -6.553
H 0.737 2.086 -4.239
H -0.451 -0.693 -3.669
H -1.915 1.096 -2.873
H -1.892 -0.154 -0.915
H -0.769 1.306 2.389
H -1.829 -1.297 3.098
H -3.264 1.300 0.624
H -0.262 -1.403 1.516
H 1.901 0.211 2.573
H 1.964 -1.665 5.364
H 1.258 -0.102 5.740
H 2.641 -0.195 4.632
H 1.559 0.672 0.247
H 1.823 -1.075 0.281
H -0.038 -1.481 -1.178
H 1.617 0.892 -2.104

CP(C)CC(=O)O/N=C/Cl, C5H9ClNO2P

Vibrational wavenumbers, cm⁻¹: 31, 43, 54, 98, 134, 160, 191, 215, 236, 258, 307, 320, 347, 368, 491, 585, 680, 714, 728, 778, 782, 839, 863, 914, 923, 939, 961, 975, 1006, 1101, 1207, 1260, 1301, 1324, 1338, 1455, 1463, 1469, 1480, 1482, 1630, 1836, 3030, 3036, 3081, 3118, 3126, 3129, 3132, 3145, 3180
Zero-point energy: 366.4 kJ/mol
Entropy at 298.15 K (vibrations below 60 cm^-1 counted as 60): 466.8 J/(mol K)
Rotational constants (GHz): 2.269, 0.388, 0.369

19
CP(C)CC(=O)O/N=C/Cl
C 1.591 0.698 -0.573
P 1.506 0.568 1.257
C 0.514 2.064 1.623
C 0.207 -0.757 1.455
C -0.959 -0.578 0.541
O -1.886 0.158 0.692
O -0.774 -1.376 -0.574
N -1.749 -1.135 -1.563
C -1.547 -1.953 -2.512
Cl -2.569 -1.891 -3.875
H 0.631 0.936 -1.033
H 2.301 1.486 -0.821
H 1.966 -0.236 -0.991
H -0.414 2.108 1.054
H 1.125 2.937 1.390
H 0.281 2.093 2.687
H -0.145 -0.703 2.483
H 0.685 -1.720 1.288
H -0.765 -2.700 -2.528

CN(C)CCc1cccc(F)c1, C10H14FN

Vibrational wavenumbers, cm⁻¹: 22, 39, 75, 114, 216, 240, 250, 262, 274, 295, 391, 419, 447, 456, 470, 523, 575, 625, 706, 760, 793, 798, 872, 896, 908, 962, 989, 1021, 1042, 1051, 1068, 1088, 1102, 1124, 1164, 1168, 1178, 1206, 1255, 1289, 1309, 1314, 1327, 1339, 1344, 1411, 1443, 1471, 1484, 1491, 1495, 1504, 1510, 1512, 1519, 1528, 1641, 1663, 2912, 2932, 2941, 3052, 3064, 3078, 3088, 3106, 3126, 3135, 3179, 3194, 3199, 3220
Zero-point energy: 584.1 kJ/mol
Entropy at 298.15 K (vibrations below 60 cm^-1 counted as 60): 449.0 J/(mol K)
Rotational constants (GHz): 2.030, 0.397, 0.362

26
CN(C)CCc1cccc(F)c1
C 2.762 -0.933 1.890
N 2.268 0.077 0.970
C 3.160 0.173 -0.171
C 0.910 -0.248 0.563
C 0.234 0.881 -0.209
C -1.208 0.560 -0.487
C -2.210 0.939 0.406
C -3.539 0.611 0.165
C -3.896 -0.104 -0.973
C -2.889 -0.475 -1.845
F -3.215 -1.163 -2.954
C -1.560 -0.161 -1.628
H 3.767 -0.669 2.213
H 2.799 -1.934 1.432
H 2.119 -0.979 2.767
H 3.177 -0.756 -0.763
H 2.865 0.992 -0.822
H 4.171 0.373 0.179
H 0.330 -0.445 1.466
H 0.886 -1.172 -0.042
H 0.750 1.056 -1.153
H 0.309 1.795 0.381
H -1.946 1.501 1.292
H -4.306 0.919 0.862
H -4.920 -0.366 -1.190
H -0.816 -0.470 -2.349

C=C/C=N\C(=O)Cc1ccc(Cl)cc1, C11H10ClNO

Vibrational wavenumbers, cm⁻¹: 25, 33, 53, 69, 121, 140, 161, 214, 262, 316, 334, 360, 392, 415, 449, 509, 538, 613, 642, 644, 708, 724, 771, 814, 835, 844, 882, 945, 954, 963, 968, 983, 984, 1017, 1037, 1104, 1120, 1134, 1197, 1199, 1221, 1251, 1302, 1313, 1322, 1339, 1388, 1439, 1465, 1479, 1530, 1621, 1645, 1655, 1701, 1759, 3077, 3108, 3141, 3149, 3183, 3183, 3189, 3212, 3213, 3247
Zero-point energy: 482.1 kJ/mol
Entropy at 298.15 K (vibrations below 60 cm^-1 counted as 60): 482.5 J/(mol K)
Rotational constants (GHz): 1.047, 0.391, 0.335

24
C=C/C=N\C(=O)Cc1ccc(Cl)cc1
C 2.693 1.238 -0.620
C 1.816 0.914 0.335
C 1.044 1.947 1.018
N 0.124 1.772 1.885
C -0.241 0.494 2.323
O 0.397 -0.133 3.136
C -1.544 -0.008 1.724
C -1.262 -0.527 0.337
C -0.697 -1.792 0.168
C -0.339 -2.251 -1.092
C -0.550 -1.432 -2.195
Cl -0.097 -1.991 -3.770
C -1.119 -0.175 -2.055
C -1.471 0.271 -0.785
H 2.856 2.271 -0.897
H 3.261 0.485 -1.145
H 1.649 -0.118 0.615
H 1.274 2.976 0.746
H -1.917 -0.799 2.370
H -2.265 0.806 1.686
H -0.525 -2.418 1.034
H 0.100 -3.229 -1.224
H -1.280 0.443 -2.925
H -1.907 1.254 -0.669

CC(=O)O[C@@H](CC(=O)O)[S@](C)=O, C6H10O5S

Vibrational wavenumbers, cm⁻¹: 44, 50, 58, 73, 90, 102, 132, 199, 219, 236, 256, 271, 336, 358, 387, 504, 523, 557, 595, 614, 661, 663, 709, 764, 856, 904, 955, 960, 974, 1023, 1069, 1076, 1118, 1132, 1158, 1214, 1257, 1273, 1328, 1334, 1360, 1410, 1434, 1449, 1456, 1476, 1480, 1487, 1813, 1818, 3050, 3065, 3066, 3097, 3119, 3143, 3160, 3164, 3184, 3770
Zero-point energy: 436.9 kJ/mol
Entropy at 298.15 K (vibrations below 60 cm^-1 counted as 60): 495.0 J/(mol K)
Rotational constants (GHz): 0.937, 0.692, 0.458

22
CC(=O)O[C@@H](CC(=O)O)[S@](C)=O
C 2.587 -1.148 -0.205
C 1.150 -1.160 0.209
O 0.615 -1.986 0.896
O 0.504 -0.082 -0.312
C -0.809 0.158 0.164
C -0.922 1.633 0.468
C 0.002 2.032 1.586
O 0.648 1.279 2.265
O 0.012 3.366 1.755
S -2.089 -0.227 -1.090
C -1.482 -1.850 -1.537
O -1.850 0.664 -2.249
H 2.665 -0.986 -1.278
H 3.053 -2.085 0.078
H 3.085 -0.319 0.295
H -1.013 -0.470 1.032
H -0.697 2.215 -0.425
H -1.942 1.887 0.762
H 0.610 3.545 2.493
H -2.180 -2.240 -2.273
H -1.453 -2.487 -0.654
H -0.494 -1.740 -1.978